**Calculated conformers (gas phase, atoms numbered as in the SMILES, hydrogens last, machine-learned potential, ±0.1 kcal/mol)**

C=C[C@H](O)[N+](=O)[O-]:

conformer	shape	relative energy (kcal/mol)
1	C1-C2-C3-O4 -6°; C2-C3-O4-H12 -77°; C2-C3-N5-O6 99°	0.00
2	C1-C2-C3-O4 -127°; C2-C3-O4-H12 -72°; C2-C3-N5-O6 -87°	0.93
3	C1-C2-C3-O4 122°; C2-C3-O4-H12 -62°; C2-C3-N5-O6 90°	1.05

C=C[C@H](O)c1ccc(C)cc1:

conformer	shape	relative energy (kcal/mol)
1	C1-C2-C3-O4 4°; C2-C3-O4-H16 -168°; C2-C3-C5-C6 -120°	0.00
2	C1-C2-C3-O4 -118°; C2-C3-O4-H16 50°; C2-C3-C5-C6 -80°	0.10
3	C1-C2-C3-O4 136°; C2-C3-O4-H16 -180°; C2-C3-C5-C6 73°	0.36

C=C[C@H](O)c1ccc(OC)cc1:

conformer	shape	relative energy (kcal/mol)
1	C1-C2-C3-O4 4°; C2-C3-O4-H17 -168°; C2-C3-C5-C6 -118°; C7-C8-O9-C10 -179°	0.00
2	C1-C2-C3-O4 -118°; C2-C3-O4-H17 50°; C2-C3-C5-C6 -80°; C7-C8-O9-C10 -179°	0.08
3	C1-C2-C3-O4 -118°; C2-C3-O4-H17 49°; C2-C3-C5-C6 -90°; C7-C8-O9-C10 -1°	0.26
4	C1-C2-C3-O4 136°; C2-C3-O4-H17 -178°; C2-C3-C5-C6 74°; C7-C8-O9-C10 -1°	0.33
5	C1-C2-C3-O4 -124°; C2-C3-O4-H17 -169°; C2-C3-C5-C6 -105°; C7-C8-O9-C10 180°	0.52